## Computed geometry (isolated molecules, Å, at the energy minimum)

### N#CCC(=O)c1[nH]nc([C@](Cl)(Br)O/C=N\O)c1S(N)(=O)=O, C8H7BrClN5O5S

28
N#CCC(=O)c1[nH]nc([C@](Cl)(Br)O/C=N\O)c1S(N)(=O)=O
H -2.314 -0.657 -0.890
Cl -0.069 -3.341 -0.177
H -3.583 -0.789 -3.255
O -0.446 -1.556 -2.065
C 0.532 2.679 2.328
O -1.242 0.118 2.192
N -2.167 -0.748 0.110
H -0.025 1.970 2.944
N 2.463 -0.772 -0.459
C 1.143 -0.943 -0.479
C 0.489 0.022 0.333
O -2.720 -0.881 -2.842
Br 1.937 -2.914 -2.392
N 2.662 0.266 0.332
N 1.218 4.760 3.750
O -1.523 1.597 0.215
O 2.865 2.341 1.923
H -0.152 2.979 1.532
C 0.929 3.837 3.119
H -0.697 -3.367 -3.113
C 0.573 -2.072 -1.284
H 3.590 0.617 0.514
C 1.532 0.796 0.840
N -2.298 -2.136 -3.299
H -2.076 -1.688 0.463
C -1.148 -2.424 -2.848
C 1.727 1.980 1.726
S -1.200 0.328 0.781

Rotational constants (GHz): 0.370, 0.146, 0.118

### N#CCC(=O)c1ncc[nH]1, C6H5N3O

15
N#CCC(=O)c1ncc[nH]1
H -3.300 0.930 0.259
N -0.184 1.778 0.177
H 0.647 2.344 0.184
H 0.328 -2.203 0.651
C 1.053 -0.333 -0.085
H -1.760 3.210 0.390
C -2.230 1.026 0.214
C 2.147 -2.535 -0.349
N 3.142 -3.111 -0.455
C -0.191 0.427 0.052
N -1.416 -0.062 0.071
C -1.482 2.179 0.281
H 0.241 -2.039 -1.081
C 0.875 -1.835 -0.218
O 2.129 0.223 -0.091

Rotational constants (GHz): 4.616, 0.733, 0.635

### N#CC[C@H](CN)c1cncnn1, C7H9N5

21
N#CC[C@H](CN)c1cncnn1
H 0.986 1.215 -1.981
N 2.858 -1.002 -2.877
C 2.408 -0.924 -1.814
C 0.324 1.139 -1.113
C 1.797 -0.814 -0.490
C -0.342 -0.383 0.736
H 0.726 1.788 -0.334
N -1.050 1.540 -1.392
H -1.129 2.547 -1.422
H -2.349 -0.622 -0.044
C 0.355 -0.303 -0.594
H -0.190 -0.930 -1.305
C -1.498 -0.430 3.062
H -1.339 1.200 -2.300
N 0.407 -0.267 1.823
H 2.391 -0.142 0.127
N -2.328 -0.557 2.016
C -1.733 -0.530 0.840
H 1.825 -1.790 -0.010
N -0.182 -0.290 3.023
H -1.938 -0.446 4.049

Rotational constants (GHz): 1.812, 0.579, 0.486

### N#CC[C@](CO)(CB(O)O)c1nnsn1, C6H9BN4O3S

24
N#CC[C@](CO)(CB(O)O)c1nnsn1
H -0.886 0.062 -2.043
H 1.952 0.938 -1.480
N 0.499 -0.042 2.126
H -2.873 1.333 1.375
C 2.848 -0.766 -0.685
H -0.390 1.589 -1.329
S 1.399 2.147 2.518
C 0.443 -0.148 -0.376
C 0.759 0.550 0.921
N 1.271 1.765 0.956
O -3.290 0.351 -0.740
N 3.745 -1.297 -0.186
C -0.715 0.572 -1.090
H -0.083 -2.102 -1.074
O -1.184 -1.699 0.566
H 0.843 -2.120 0.433
O -2.004 1.283 0.969
C 1.688 -0.100 -1.281
H -3.265 -0.111 -1.577
H -1.010 -1.435 1.478
N 0.803 0.734 3.118
H 1.459 -0.580 -2.233
C 0.050 -1.605 -0.112
B -2.059 0.681 -0.255

Rotational constants (GHz): 0.674, 0.525, 0.372